## Electron affinities of radicals (computed, isolated molecules, 298.15 K, ±1.9 kJ/mol)

| radical | anion | electron affinity (kJ/mol) |
| --- | --- | --- |
| [CH2]C(=O)OCC(=N)CN | [CH2-]C(=O)OCC(=N)CN | 208.2 |
| CC(=O)OCC(=N)C[NH] | CC(=O)OCC(=N)C[NH-] | 133.9 |
| CC(C[S])CC=O | CC(C[S-])CC=O | 226.3 |
| CC([CH]C=O)CS | CC([CH-]C=O)CS | 202.7 |